Bond lengths and angles, computed (isolated molecules, atoms numbered as in the SMILES, hydrogens last)

C#CCC[C@H](Cl)CN

bond	length (Å)
C1#C2	1.205
C2-C3	1.462
C3-C4	1.530
C4-C5	1.516
C5-Cl6	1.804
C5-C7	1.526
C7-N8	1.451
C1-H9	1.061
C3-H10	1.090
C3-H11	1.090
C4-H12	1.090
C4-H13	1.093
C5-H14	1.089
C7-H15	1.093
C7-H16	1.089
N8-H17	1.012
N8-H18	1.010

angle	value (degrees)
C1-C2-C3	177.8
C2-C3-C4	112.1
C3-C4-C5	113.7
C4-C5-Cl6	109.4
C4-C5-C7	113.7
Cl6-C5-C7	108.9
C5-C7-N8	117.1

C/N=C(\C=O)CO

bond	length (Å)
C1-N2	1.449
N2=C3	1.273
C3-C4	1.497
C4=O5	1.209
C3-C6	1.508
C6-O7	1.400
C1-H8	1.088
C1-H9	1.088
C1-H10	1.088
C4-H11	1.097
C6-H12	1.093
C6-H13	1.093
O7-H14	0.967

angle	value (degrees)
C1-N2-C3	123.9
N2-C3-C4	126.9
N2-C3-C6	117.5
C4-C3-C6	115.6
C3-C4-O5	121.0
C3-C6-O7	111.6

C=C(/C=C\[Si](C)(C)C)C1CCC1

bond	length (Å)
C1=C2	1.337
C2-C3	1.475
C3=C4	1.344
C4-Si5	1.873
Si5-C6	1.868
Si5-C7	1.871
Si5-C8	1.871
C2-C9	1.496
C9-C10	1.543
C10-C11	1.545
C11-C12	1.544
C12-C9	1.552
C1-H13	1.081
C1-H14	1.081
C3-H15	1.089
C4-H16	1.089
C6-H17	1.092
C6-H18	1.091
C6-H19	1.089
C7-H20	1.091
C7-H21	1.091
C7-H22	1.091
C8-H23	1.091
C8-H24	1.090
C8-H25	1.092
C9-H26	1.095
C10-H27	1.090
C10-H28	1.088
C11-H29	1.089
C11-H30	1.087
C12-H31	1.090
C12-H32	1.088

angle	value (degrees)
C1-C2-C3	121.8
C1-C2-C9	123.1
C3-C2-C9	115.1
C2-C3-C4	126.7
C3-C4-Si5	130.8
C4-Si5-C6	112.6
C4-Si5-C7	105.0
C4-Si5-C8	112.3
C6-Si5-C7	108.4
C6-Si5-C8	110.0
C7-Si5-C8	108.2
C2-C9-C10	121.3
C2-C9-C12	118.7
C10-C9-C12	88.1

C[S@](=O)/C=C/C=C\C#N

bond	length (Å)
C1-S2	1.801
S2=O3	1.477
S2-C4	1.772
C4=C5	1.338
C5-C6	1.448
C6=C7	1.346
C7-C8	1.428
C8#N9	1.159
C1-H10	1.087
C1-H11	1.089
C1-H12	1.088
C4-H13	1.084
C5-H14	1.085
C6-H15	1.083
C7-H16	1.080

angle	value (degrees)
C1-S2-O3	107.1
C1-S2-C4	95.7
O3-S2-C4	107.4
S2-C4-C5	119.6
C4-C5-C6	122.2
C5-C6-C7	124.5
C6-C7-C8	122.7
C7-C8-N9	179.1

C#C[C@]1(CO)C[C@H]2CN[C@H](S(N)(=O)=O)C[C@H]21

bond	length (Å)
C1#C2	1.208
C2-C3	1.459
C3-C4	1.526
C4-O5	1.416
C3-C6	1.559
C6-C7	1.546
C7-C8	1.517
C8-N9	1.462
N9-C10	1.443
C10-S11	1.808
S11-N12	1.645
S11=O13	1.432
S11=O14	1.433
C10-C15	1.532
C15-C16	1.522
C16-C3	1.570
C16-C7	1.553
C1-H17	1.062
C4-H18	1.095
C4-H19	1.085
O5-H20	0.961
C6-H21	1.090
C6-H22	1.087
C7-H23	1.089
C8-H24	1.095
C8-H25	1.090
N9-H26	1.011
C10-H27	1.092
N12-H28	1.009
N12-H29	1.009
C15-H30	1.087
C15-H31	1.092
C16-H32	1.088

angle	value (degrees)
C1-C2-C3	177.8
C2-C3-C4	108.4
C2-C3-C6	115.1
C2-C3-C16	112.4
C4-C3-C6	113.0
C4-C3-C16	118.3
C6-C3-C16	88.9
C3-C4-O5	112.8
C3-C6-C7	90.8
C6-C7-C8	115.6
C6-C7-C16	90.0
C8-C7-C16	112.3
C7-C8-N9	108.5
C8-N9-C10	115.2